Isomers, computed (isolated molecules, 298.15 K, ±0.8 kcal/mol)

**C7H13BO4**

isomer	relative enthalpy (kcal/mol)
COC(=O)[C@H]1CC[C@@H](B(O)O)C1	7.8
C=C[C@H](OC(=O)CCC)B(O)O	24.4
O=C(O)C[C@H]1CC[C@@H](B(O)O)C1	0.0
C=C[C@H](CC)OC(=O)CB(O)O	16.0
CC(=O)O[C@H]1CC[C@@H](B(O)O)C1	7.0

**C15H15N7O**

isomer	relative enthalpy (kcal/mol)
NCc1ccc(NCc2cccnc2/C=N/c2nnno2)cc1	56.6
CC(C)(C)c1ncc2cnnc(C(=O)Nc3ccncn3)c2n1	0.0

**C10H13O5P**

isomer	relative enthalpy (kcal/mol)
COP(=O)(OC)c1cccc(CC(=O)O)c1	0.0
COP(=O)(OC)c1ccc(OC(C)=O)cc1	8.9

**C15H20N6O3**

isomer	relative enthalpy (kcal/mol)
CCOc1ccc(NC(=O)c2cc(CCO[C@H](C)N)nnn2)cn1	11.2
C[C@]1(C(=O)Nc2cc(CO)cnn2)Cc2n[nH]nc2C[C@H]1CCO	0.0